Geometry (computed, isolated molecules, Å, at the energy minimum)

34
C13H12BrN3O5
C 1.0320 -2.0345 0.3905
H -0.9380 -0.0522 3.5979
C 1.1866 0.5861 -1.0747
C 0.5898 1.7661 -0.5668
H -2.4921 1.7336 -3.5806
C 0.6145 0.0190 -2.2155
H 0.6569 3.2358 0.8178
H 0.5744 0.2690 1.6174
H -0.9006 0.0858 -3.7300
N -0.2018 -0.3695 1.7702
H -0.7866 -4.6271 0.0662
C -1.1006 1.6773 -2.2834
C -1.0265 -2.6427 1.0519
C 2.3654 -1.4551 0.0798
O -1.6609 0.5852 3.7213
H -1.4766 0.7377 0.5732
C -0.0542 -1.5933 1.0831
Br 1.3965 -1.4785 -3.0634
H 2.8036 -2.0301 -0.7353
N 1.0625 2.3387 0.6081
H -2.0101 -2.6270 1.4856
C -0.5061 0.5446 -2.8350
N -1.4135 0.2760 1.4715
C -2.0467 0.9606 2.4974
O -2.2057 2.2447 -2.8201
C 2.3408 0.0151 -0.3182
H 2.0668 2.3249 0.6981
O -2.8946 1.7858 2.2901
H 3.0533 -1.5161 0.9242
C -0.5615 2.2835 -1.1596
C -0.4512 -3.6481 0.3527
O 0.7994 -3.3083 -0.0489
O 3.2235 0.7468 0.0909
H -1.0388 3.1662 -0.7563

Structure: Nc1cc(O)cc(Br)c1C(=O)Cc1occc1NNC(=O)O

27
C9H12N4OS
H -1.2977 2.8209 3.8114
C 1.6358 -1.8788 -2.6375
C -1.1563 2.1994 0.5870
H -1.0518 1.2333 3.0671
H 1.4353 -3.3032 1.4236
N -0.4283 0.9401 0.4345
N 1.9925 -2.1220 -3.9618
C 0.9583 -0.7035 -2.2968
H -0.9443 3.8240 1.7383
N -0.1271 0.7340 -0.7560
C 1.4716 -2.5995 -0.3428
H 2.4012 -3.7509 -1.8847
H 2.1109 -1.2945 -4.5211
C -2.9356 2.1360 2.5339
C 1.8890 -2.8274 -1.6522
C 0.8014 -1.4405 0.0118
H -3.4536 3.0771 2.7113
H 0.7348 0.0516 -3.0376
S -2.9465 1.7615 0.7579
H 0.4727 -1.2555 1.0243
O 1.7596 -3.5776 0.5631
H 2.7551 -2.7667 -4.0813
N -0.7297 2.8368 1.7968
C 0.5552 -0.4993 -0.9873
H -3.4416 1.3399 3.0746
C -1.4529 2.2326 2.9092
H -1.0084 2.8322 -0.2854

Structure: Nc1cc(O)cc(/N=N/[C@@H]2NCCS2)c1

20
C8H8BrNO2
Br -2.8522 -1.4630 1.5173
O 3.0678 -0.9613 -1.7160
C 0.1453 -1.4530 0.4279
N -0.6735 1.8716 -0.9494
C -1.6199 0.9961 1.9908
C -0.5523 -0.2746 0.1879
H -2.5335 0.5501 0.1143
H 1.6636 1.1420 -1.9779
O -1.7445 2.1937 1.8931
H -1.2595 0.5186 2.9157
C 0.0078 0.6901 -0.6753
H -0.2836 -2.1915 1.0898
H -0.1253 2.5450 -1.4578
C 1.2221 0.4204 -1.3042
C 1.3593 -1.7160 -0.1898
H 1.8807 -2.6453 -0.0030
H 3.4304 -1.8119 -1.4598
C -1.8719 0.0637 0.8275
H -1.1477 2.2973 -0.1658
C 1.8868 -0.7722 -1.0652

Structure: Nc1cc(O)ccc1[C@@H](Br)C=O

13
C4H5N3O
C 0.1663 -0.9789 -0.0477
H -1.0455 3.0374 -0.3306
C 0.9006 0.6109 1.3824
C -0.6008 -0.0289 -0.7192
N 0.2135 1.6070 0.8259
O -1.2341 2.2301 -0.8229
H -1.2210 -0.2681 -1.5689
H 0.8951 -2.8512 -0.0101
N 0.9285 -0.6606 1.0123
C -0.5270 1.2595 -0.2243
H 1.5111 0.8740 2.2360
N 0.1562 -2.2959 -0.4031
H -0.1428 -2.5355 -1.3297

Structure: Nc1cc(O)ncn1

34
C12H14N4O3S
H -1.0589 0.3482 0.6845
H -2.1196 -2.2123 0.9506
H 0.4552 -2.6909 -0.9625
N 2.3539 -3.0087 4.2845
H -1.4806 2.4617 -3.5143
H 0.0371 -2.1025 -2.5766
C 1.5479 -2.5736 3.3390
C -0.7905 -0.6450 0.3331
C -0.4658 1.5725 -1.7779
H -2.3115 -2.0020 -2.0161
C -0.2115 -2.0325 -1.5204
H 3.1922 0.3268 3.4838
C -0.9081 2.5722 -2.6124
C 1.7591 -1.2386 2.9036
C -0.0295 -0.6208 -0.9981
H -1.3907 5.2677 -2.8596
H 0.6693 1.7034 0.0211
O 0.0395 -1.2788 1.3366
N -0.4663 5.0417 -2.5294
H -1.8468 -3.4195 -1.0879
H -0.1644 5.7139 -1.8404
S 3.4074 -1.8075 4.6864
H 0.7865 -3.2334 2.9513
N 0.3219 3.4957 -0.9323
C -0.3762 3.7434 -2.0278
N 0.2726 2.1342 -0.8014
C -1.9882 -1.5634 0.0870
C -1.6767 -2.3520 -1.2052
H -2.8930 -0.9703 -0.0196
O -0.7034 0.2482 -1.9041
O 1.2225 0.6287 1.5484
H 1.0127 -0.3172 -0.8903
C 2.8028 -0.6718 3.5952
C 1.0009 -0.5174 1.8711

Structure: Nc1cc(O[C@@H]2CCC[C@H]2OC(=O)c2cnsc2)[nH]n1

30
C12H9N5O2S2
H 2.1751 -0.8607 -2.8107
O 1.5836 -1.8554 -1.0803
C 3.4691 -0.3347 -1.1990
C 4.7513 0.5602 0.4634
H -1.6272 2.8156 -0.7314
O -3.0402 2.2228 0.3817
C -0.6828 1.0197 -0.6943
H 5.2833 0.7301 1.3847
N -4.8339 0.9462 1.9649
C 0.4375 0.2815 -1.1305
C -1.6134 0.3643 0.1447
C -2.8023 1.0549 0.6527
H -0.3088 -2.6327 0.4194
H -0.1296 2.7430 -1.6415
S 4.7645 1.6774 -0.8150
H 3.1854 -2.1904 -2.2223
S -3.6679 -1.3160 2.0819
H 3.7975 -1.3796 0.7274
N -0.8347 2.3027 -1.0836
C -0.4093 -1.6024 0.1055
C 2.6011 -1.3241 -1.9205
C 3.9880 -0.5180 0.1081
N -5.6300 0.1738 2.7516
N 3.7963 0.7918 -1.8047
H 1.1724 0.7680 -1.7561
N -1.4493 -0.9183 0.5160
H -5.6363 -1.7800 3.4886
C -5.1397 -1.0281 2.8956
C 0.5703 -1.0286 -0.7315
C -3.7700 0.3170 1.5353

Structure: Nc1cc(OCc2ccsn2)cnc1C(=O)c1nncs1